Acidities, calculated (gas phase, 298.15 K, machine-learned potential, ±2 kJ/mol)

CC(=O)c1nccc(Cc2ccccc2)n1

ion formed: atom; deprotonation enthalpy (kJ/mol)
[CH2-]C(=O)c1nccc(Cc2ccccc2)n1: C; 1512

CC(=O)c1nccc(F)n1

[CH2-]C(=O)c1nccc(F)n1: C; 1502

CC(=O)c1nccc(S(C)(=O)=O)n1

[CH2-]S(=O)(=O)c1ccnc(C(C)=O)n1: C; 1471
[CH2-]C(=O)c1nccc(S(C)(=O)=O)n1: C; 1473